Computed geometry (gas phase, Å, at the energy minimum):

C[S@](=O)[C@@H](C[SiH3])C(=O)O, C4H10O3SSi:

19
C[S@](=O)[C@@H](C[SiH3])C(=O)O
H -2.7827 -0.7483 -1.9525
H -1.5393 1.2622 -0.2115
C 1.1642 1.1845 1.7936
C 1.0362 -1.0459 -0.2839
H 2.0355 0.6438 1.4287
O 0.2333 -1.1278 2.6681
H -1.0272 -1.2810 0.2222
H 0.0411 1.3152 -0.9991
S -0.2388 0.0727 1.9066
H 1.3420 1.5479 2.8022
H -0.6882 -0.7665 -3.1321
O 1.5852 -1.9302 0.5451
C -0.7938 0.6627 -0.7427
H -2.0484 1.2306 -3.1091
C -0.3046 -0.4609 0.1592
H 0.9101 2.0148 1.1382
O 1.5551 -0.7265 -1.3190
H 1.1235 -1.9061 1.4171
Si -1.6034 0.0590 -2.3312

Rotational constants (GHz): 1.744, 0.803, 0.671

C[S@](=O)C[C@H](C(=O)O)S(C)(=O)=O, C5H10O5S2:

22
C[S@](=O)C[C@H](C(=O)O)S(C)(=O)=O
O 2.4271 -0.7426 -1.1537
H -0.3586 -1.4580 -0.7180
S 1.2678 -0.1774 -1.9176
H -2.1107 2.5314 2.5977
O -2.4880 0.1316 1.0451
H -0.3458 2.5898 2.3593
H 0.7251 -2.3726 -2.6378
O 0.0592 -0.7258 2.6741
H -1.0836 1.1917 3.2221
C 0.0815 0.2951 0.5014
H 1.9756 -1.2017 0.3655
S -1.4714 1.1280 0.9080
C -1.2110 1.9379 2.4476
H -1.0089 0.0675 -1.3706
O 1.6131 -1.4167 1.2615
O -1.6062 2.1366 -0.1069
C 0.8164 -1.4082 -3.1331
H 1.6156 -1.4338 -3.8689
C 0.5737 -0.6649 1.5899
H -0.1186 -1.1129 -3.6059
C -0.1684 -0.3933 -0.8493
H 0.8160 1.0984 0.3898

Rotational constants (GHz): 1.150, 0.519, 0.412

C[S@](=O)C[C@@H](C(=O)O)[S@](C)=O, C5H10O4S2:

21
C[S@](=O)C[C@@H](C(=O)O)[S@](C)=O
H -0.3103 -0.2895 0.6173
C 0.4066 -0.3896 -0.2024
C 2.0557 -0.2245 1.9428
O 1.8156 -2.3140 -0.3505
S 1.8806 0.5498 0.3371
H 2.3223 -1.2689 1.8059
O -2.3886 -0.8841 -0.7779
H 1.1220 -0.1059 2.4901
H -3.1647 1.7286 0.0147
H 0.1480 -0.2462 -2.3630
H 0.2309 1.3241 -1.5297
O 1.3289 1.9117 0.5816
C 0.7010 -1.8645 -0.4242
H 2.8536 0.3120 2.4496
C -0.1292 0.2961 -1.4605
C -2.1070 1.6824 -0.2316
H -1.7815 2.6163 -0.6863
H -1.1797 -2.0714 -0.7069
H -1.5116 1.4699 0.6529
O -0.3541 -2.6141 -0.7116
S -1.9383 0.3818 -1.4474

Rotational constants (GHz): 1.120, 0.701, 0.489